**Computed electron affinities of radicals (isolated molecules, 298.15 K, ±2 kJ/mol)**

radical: anion, electron affinity (kJ/mol)
- CS[C]1CC(C#N)OC1=O: CS[C-]1CC(C#N)OC1=O, 227.9
- CSC1C[C](C#N)OC1=O: CSC1C[C-](C#N)OC1=O, 184.5
- [O]C(=O)CC1CN1: O=C([O-])CC1CN1, 356.1
- O=C(O)[CH]C1CN1: O=C(O)[CH-]C1CN1, 182.3
- C=CC1CC[C](C(N)=O)CC1: C=CC1CC[C-](C(N)=O)CC1, 135.5
- C=CC1CCC(C([NH])=O)CC1: C=CC1CCC(C([NH-])=O)CC1, 283.7
- CC(C)(CCC[O])c1ccc(N)nc1: CC(C)(CCC[O-])c1ccc(N)nc1, 215.3
- CC(C)(CCCO)c1ccc([NH])nc1: CC(C)(CCCO)c1ccc([NH-])nc1, 208.2
- C=C[CH]C#N: C=C[CH-]C#N, 163.8
- [CH2]C(=O)c1cccnc1N: [CH2-]C(=O)c1cccnc1N, 223.1
- CC(=O)c1cccnc1[NH]: CC(=O)c1cccnc1[NH-], 249.2
- CN(C)c1cccc(C([NH])=O)n1: CN(C)c1cccc(C([NH-])=O)n1, 273.8